Enthalpies of homolysis, computed (gas phase, 298.15 K, some bonds left out, ±0.02 eV)

**CN(CBr)C(=O)CS**

bond: radicals formed; enthalpy of homolysis (eV)
C-H: [CH2]N(CBr)C(=O)CS + hydrogen atom ([H]); 4.176
C-N: C[N]CBr + O=[C]CS; 4.010
C-N: methyl radical ([CH3]) + O=C(CS)[N]CBr; 4.001
C-N: C[N]C(=O)CS + [CH2]Br; 3.960
S-H: CN(CBr)C(=O)C[S] + hydrogen atom ([H]); 3.807
C-H: CN(CBr)C(=O)[CH]S + hydrogen atom ([H]); 3.676
C-C: CN([C]=O)CBr + [CH2]S; 3.473
C-S: [CH2]C(=O)N(C)CBr + sulfanyl radical ([SH]); 3.058
C-Br: [CH2]N(C)C(=O)CS + bromine atom ([Br]); 2.821

**[SiH3]CPCCl**

C-H: [SiH3][CH]PCCl + hydrogen atom ([H]); 4.094
C-H: [SiH3]CP[CH]Cl + hydrogen atom ([H]); 4.086
Si-H: [SiH2]CPCCl + hydrogen atom ([H]); 3.990
C-Si: [SiH3] + [CH2]PCCl; 3.681
P-H: [SiH3]C[P]CCl + hydrogen atom ([H]); 3.473
C-Cl: [CH2]PC[SiH3] + chlorine atom ([Cl]); 3.421
C-P: [CH2][SiH3] + [PH]CCl; 3.188
C-P: [SiH3]C[PH] + [CH2]Cl; 2.999

**NCC[SiH2]N**

N-H: [NH][SiH2]CCN + hydrogen atom ([H]); 4.782
N-Si: NCC[SiH2] + amino radical ([NH2]); 4.662
N-H: [NH]CC[SiH2]N + hydrogen atom ([H]); 4.332
C-H: NC[CH][SiH2]N + hydrogen atom ([H]); 4.264
Si-H: NCC[SiH]N + hydrogen atom ([H]); 3.984
C-H: N[CH]C[SiH2]N + hydrogen atom ([H]); 3.951
C-Si: [CH2]CN + N[SiH2]; 3.846
C-N: amino radical ([NH2]) + [CH2]C[SiH2]N; 3.674
C-C: [CH2]N + [CH2][SiH2]N; 3.509

**ClCC1CCO1**

C-H: ClCC1[CH]CO1 + hydrogen atom ([H]); 4.437
C-H: Cl[CH]C1CCO1 + hydrogen atom ([H]); 4.233
C-H: ClCC1C[CH]O1 + hydrogen atom ([H]); 4.156
C-H: ClC[C]1CCO1 + hydrogen atom ([H]); 3.981
C-C: [CH2]Cl + [CH]1CCO1; 3.773
C-Cl: chlorine atom ([Cl]) + [CH2]C1CCO1; 3.670

**Fc1ccc(Cl)nc1**

C-F: fluorine atom ([F]) + Clc1cc[c]cn1; 5.442
C-H: Fc1[c]cc(Cl)nc1 + hydrogen atom ([H]); 4.995
C-H: Fc1c[c]c(Cl)nc1 + hydrogen atom ([H]); 4.961
C-H: Fc1[c]nc(Cl)cc1 + hydrogen atom ([H]); 4.741
C-Cl: Fc1cc[c]nc1 + chlorine atom ([Cl]); 4.033

**C#CCNC(=O)C(N)S**

C-H: [C]#CCNC(=O)C(N)S + hydrogen atom ([H]); 5.800
C-C: [C]#C + [CH2]NC(=O)C(N)S; 5.017
N-H: C#CC[N]C(=O)C(N)S + hydrogen atom ([H]); 4.806
N-H: C#CCNC(=O)C([NH])S + hydrogen atom ([H]); 4.367
C-N: C#CC[NH] + NC(S)[C]=O; 4.313
S-H: C#CCNC(=O)C(N)[S] + hydrogen atom ([H]); 3.865
C-N: C#C[CH2] + [NH]C(=O)C(N)S; 3.701
C-H: C#C[CH]NC(=O)C(N)S + hydrogen atom ([H]); 3.559
C-H: C#CCNC(=O)[C](N)S + hydrogen atom ([H]); 3.464
C-C: C#CCN[C]=O + N[CH]S; 3.444
C-N: C#CCNC(=O)[CH]S + amino radical ([NH2]); 3.406
C-S: C#CCNC(=O)[CH]N + sulfanyl radical ([SH]); 2.624

**CC=C(C1CC1)C(F)(F)F**

C-F: CC=C([C](F)F)C1CC1 + fluorine atom ([F]); 5.118
C-C: CC=[C]C(F)(F)F + [CH]1CC1; 4.847
C-H: CC=C(C1[CH]C1)C(F)(F)F + hydrogen atom ([H]); 4.717
C-H: C[C]=C(C1CC1)C(F)(F)F + hydrogen atom ([H]); 4.710
C-C: CC=[C]C1CC1 + F[C](F)F; 4.574
C-C: methyl radical ([CH3]) + [CH]=C(C1CC1)C(F)(F)F; 4.442
C-H: CC=C([C]1CC1)C(F)(F)F + hydrogen atom ([H]); 4.128
C-H: [CH2]C=C(C1CC1)C(F)(F)F + hydrogen atom ([H]); 3.771

**C=CC(C=O)C=CC1CCC1**

C-H: [CH]=CC(C=O)C=CC1CCC1 + hydrogen atom ([H]); 4.824
C-H: C=CC([C]=CC1CCC1)C=O + hydrogen atom ([H]); 4.728
C-H: C=CC(C=O)C=[C]C1CCC1 + hydrogen atom ([H]); 4.702
C-H: C=[C]C(C=O)C=CC1CCC1 + hydrogen atom ([H]); 4.699
C-C: [CH]=CC(C=C)C=O + [CH]1CCC1; 4.450
C-H: C=CC(C=O)C=CC1[CH]CC1 + hydrogen atom ([H]); 4.365
C-H: C=CC(C=O)C=CC1C[CH]C1 + hydrogen atom ([H]); 4.350
C-H: C=CC([C]=O)C=CC1CCC1 + hydrogen atom ([H]); 3.843
C-H: C=CC(C=O)C=C[C]1CCC1 + hydrogen atom ([H]); 3.658
C-C: C=C[CH]C=O + [CH]=CC1CCC1; 3.455
C-C: vinyl radical ([CH]=C) + O=C[CH]C=CC1CCC1; 3.362
C-H: C=C[C](C=O)C=CC1CCC1 + hydrogen atom ([H]); 3.115
C-C: C=C[CH]C=CC1CCC1 + formyl radical ([CH]=O); 2.455